## Geometry of C#CC(F)(F)c1ccncc1C(C)(C)CCc1cc[nH]n1, C16H17F2N3 (calculated, gas phase, Å, at the energy minimum)

38
C#CC(F)(F)c1ccncc1C(C)(C)CCc1cc[nH]n1 C16H17F2N3
F 0.393 2.716 -0.490
H 1.328 0.835 3.365
H -1.048 2.170 -1.979
H -1.125 1.099 -3.378
C -1.395 1.205 -2.326
C -1.198 -0.973 4.493
H -1.227 -1.925 0.510
H -2.553 -1.186 -1.779
C -0.813 0.036 -1.516
N 2.496 -1.243 -2.875
C 1.699 0.821 -1.150
H -2.484 1.185 -2.254
C 1.430 1.556 1.219
H -1.081 -2.149 -1.667
C 3.041 0.580 -1.448
C 1.491 1.983 -0.182
C 1.392 1.178 2.361
C 1.218 -1.018 -2.567
H 0.312 -1.129 0.746
C 3.394 -0.447 -2.303
N -1.876 0.199 2.697
C -1.091 -0.793 2.289
H 4.433 -0.632 -2.542
H 3.809 1.202 -1.019
H -2.316 0.226 -0.009
F 2.532 2.855 -0.308
C 0.714 -0.026 -1.708
H -1.462 -1.272 -3.151
C -0.768 -0.991 0.841
N -1.924 0.070 4.036
H -2.473 0.719 4.567
H -0.880 1.101 0.389
H 0.530 -1.692 -3.049
C -1.226 0.166 -0.038
H 0.008 -2.425 3.362
H -1.143 -1.209 5.540
C -0.636 -1.564 3.385
C -1.501 -1.227 -2.063

Rotational constants (GHz): 0.470, 0.232, 0.204